A distorted molecule, calculated positions (bohr) and forces (hartree/bohr, ±0.00018). Atoms in the order of the SMILES, hydrogens last

O=[N+]([O-])c1ccc(C/C(O)=C\[C@H]2CO2)cc1:

Energy above the relaxed shape: 0.3514 hartree

| atom | x (bohr) | y (bohr) | z (bohr) | Fx (hartree/bohr) | Fy (hartree/bohr) | Fz (hartree/bohr) |
| --- | --- | --- | --- | --- | --- | --- |
| O1 | 3.192 | -6.146 | 6.285 | -0.1245 | -0.1030 | 0.1628 |
| N2 | 4.558 | -5.407 | 4.908 | 0.0701 | 0.1349 | -0.1736 |
| O3 | 6.717 | -5.947 | 4.397 | 0.0172 | -0.0122 | 0.0046 |
| C4 | 3.345 | -3.184 | 3.246 | 0.2157 | -0.0361 | -0.0801 |
| C5 | 1.338 | -1.962 | 3.613 | -0.0143 | -0.2917 | 0.2722 |
| C6 | 0.392 | -0.268 | 2.579 | -0.1259 | 0.2893 | -0.2342 |
| C7 | 1.736 | 0.755 | 0.359 | -0.0404 | -0.0116 | 0.0882 |
| C8 | 0.716 | 2.944 | -1.064 | -0.0375 | 0.0287 | 0.0171 |
| C9 | -0.639 | 2.081 | -3.370 | -0.0239 | -0.0095 | -0.0607 |
| O10 | 1.083 | 1.261 | -5.125 | 0.0470 | 0.0343 | 0.0632 |
| C11 | -3.169 | 2.082 | -4.077 | 0.1627 | -0.0459 | -0.0658 |
| C12 | -5.040 | 2.347 | -2.523 | -0.1642 | 0.1625 | 0.0774 |
| C13 | -6.729 | 0.744 | -1.262 | -0.0355 | 0.0522 | 0.0562 |
| O14 | -5.038 | 2.509 | 0.244 | 0.0254 | -0.0179 | -0.0296 |
| C15 | 4.160 | -0.243 | 0.120 | -0.1077 | 0.2197 | -0.1748 |
| C16 | 5.178 | -1.977 | 1.103 | 0.0302 | -0.2449 | 0.2112 |
| H17 | -0.101 | -3.176 | 5.311 | 0.0441 | 0.0367 | -0.0419 |
| H18 | -1.504 | 0.259 | 2.960 | -0.0112 | 0.0154 | -0.0001 |
| H19 | 2.235 | 4.348 | -1.404 | -0.0095 | -0.0099 | -0.0095 |
| H20 | -0.857 | 4.007 | 0.020 | 0.0304 | -0.0204 | -0.0075 |
| H21 | 0.683 | 0.506 | -6.611 | -0.0354 | -0.0245 | -0.0469 |
| H22 | -3.602 | 1.318 | -5.959 | 0.0031 | 0.0061 | 0.0073 |
| H23 | -6.331 | 4.516 | -3.057 | 0.0310 | -0.0584 | 0.0048 |
| H24 | -5.889 | -0.953 | -0.954 | -0.0022 | -0.0630 | 0.0092 |
| H25 | -8.560 | 1.548 | -0.527 | 0.0102 | -0.0333 | -0.0289 |
| H26 | 4.990 | 0.552 | -1.521 | 0.0205 | 0.0133 | -0.0143 |
| H27 | 6.960 | -2.762 | 0.833 | 0.0246 | -0.0106 | -0.0063 |

Bond to hydrogen, length, relaxed length, force on H away from its neighbour:
C5–H17 2.535 2.038 -0.0707
C6–H18 2.004 2.043 0.0146
C8–H19 2.096 2.063 -0.0120
C8–H20 2.186 2.049 -0.0355
O10–H21 1.714 1.816 0.0597
C11–H22 2.077 2.054 -0.0095
C12–H23 2.580 2.052 -0.0656
C13–H24 1.918 2.046 0.0562
C13–H25 2.131 2.045 -0.0313
C15–H26 2.003 2.043 0.0255
C16–H27 1.966 2.039 0.0274